# Bond lengths and angles of C#C[C@@H]1CCCC[C@]1(C)[P@](C)CC(C)=O, calculated (gas phase, atoms numbered as in the SMILES, hydrogens last)

bond: length (Å)
C1#C2: 1.206
C2-C3: 1.464
C3-C4: 1.537
C4-C5: 1.523
C5-C6: 1.523
C6-C7: 1.524
C7-C8: 1.538
C8-C9: 1.525
C8-P10: 1.892
P10-C11: 1.836
P10-C12: 1.865
C12-C13: 1.508
C13-C14: 1.507
C13=O15: 1.213
C8-C3: 1.555

angle: value (degrees)
C1-C2-C3: 177.9
C2-C3-C4: 109.9
C2-C3-C8: 113.2
C4-C3-C8: 113.1
C3-C4-C5: 111.6
C4-C5-C6: 111.0
C5-C6-C7: 110.1
C6-C7-C8: 114.1
C7-C8-C9: 108.4
C7-C8-P10: 110.3
C7-C8-C3: 106.7
C9-C8-P10: 112.9
C9-C8-C3: 109.3
P10-C8-C3: 109.0